**Tautomers (computed, isolated molecules, 298.15 K, ±0.3 to 0.7 kcal/mol)**

| tautomer A | tautomer B | ΔH (A to B) (kcal/mol) | ΔG (A to B) (kcal/mol) |
| --- | --- | --- | --- |
| CC(C)C1COC(O)=C1C(F)F | CC(C)C1COC(=O)C1C(F)F | -21.3 | -20.5 |
| CC1=C(O)OCC1c1ccc([N+](=O)[O-])cc1 | CC1C(=O)OCC1c1ccc([N+](=O)[O-])cc1 | -22.0 | -21.3 |
| CC1=C(O)OCC1 | CC1CCOC1=O | -24.0 | -23.3 |
| CC1C=C(O)OC1 | CC1COC(=O)C1 | -24.3 | -24.0 |
| CC1COC(O)=C1CCl | CC1COC(=O)C1CCl | -21.9 | -21.1 |
| CCC1=C(O)OCC1CCO | CCC1C(=O)OCC1CCO | -23.8 | -23.2 |
| CCC1=C(O)OCC1N(C)C | CCC1C(=O)OCC1N(C)C | -21.6 | -20.6 |
| CCC1COC(O)=C1N | CCC1COC(=O)C1N | -24.9 | -24.2 |
| CCC1COC(O)C1=N | CCC1COC(=O)C1N | -20.2 | -20.2 |
| CCC1=C(N)C(O)OC1 | CCC1COC(=O)C1N | -19.1 | -18.5 |
| CCC1=C(O)C(O)OC1 | CCC1COC(=O)C1O | -21.2 | -20.4 |
| CCC1COC(O)=C1O | CCC1COC(=O)C1O | -27.7 | -26.9 |
| CCC1COC(O)C1=O | CCC1COC(=O)C1O | -14.4 | -14.0 |
| CN(C)C1=C(O)OCC1 | CN(C)C1CCOC1=O | -22.3 | -21.6 |
| CN(C)C1=C(O)OCC1N(C)C | CN(C)C1COC(=O)C1N(C)C | -20.9 | -20.7 |
| CN(C)C1COC(O)=C1c1ccc(N)cc1 | CN(C)C1COC(=O)C1c1ccc(N)cc1 | -18.3 | -18.0 |